Distorted molecules, calculated positions (Å), relaxed positions (Å), forces (kcal/mol/Å, ±0.2) and work on the way back, half of force times distance (kcal/mol). Atoms in the order of the SMILES, hydrogens last

# CP(C)C(=S)CBr

atom x y z x0 y0 z0 Fx Fy Fz work
C1 1.535 -0.036 0.524 1.535 -0.036 0.524 -0.4 0.0 1.5 0.0
P2 -0.174 0.560 0.854 -0.174 0.560 0.854 1.4 -2.5 -2.8 0.0
C3 -0.161 2.155 -0.038 -0.161 2.155 -0.038 -1.4 0.4 0.7 0.0
C4 -1.126 -0.481 -0.297 -1.126 -0.481 -0.297 7.0 -10.7 20.5 0.0
S5 -2.357 0.094 -1.195 -2.357 0.094 -1.195 -1.7 -4.1 -3.9 0.0
C6 -0.793 -1.945 -0.366 -0.793 -1.945 -0.366 -6.6 7.1 11.6 0.0
Br7 -0.797 -3.029 1.929 -0.796 -2.779 1.400 1.5 26.5 -54.9 17.8
H8 2.223 0.623 1.052 2.223 0.623 1.052 -0.2 -0.2 -0.1 0.0
H9 1.662 -1.040 0.924 1.662 -1.040 0.924 -0.3 -0.2 0.2 0.0
H10 1.782 -0.023 -0.537 1.782 -0.023 -0.537 -0.1 0.1 -0.3 0.0
H11 -1.156 2.594 -0.008 -1.156 2.594 -0.008 0.5 0.1 0.0 0.0
H12 0.529 2.820 0.480 0.529 2.820 0.480 0.2 0.3 0.1 0.0
H13 0.144 2.042 -1.077 0.144 2.042 -1.077 0.3 -0.1 -0.4 0.0
H14 0.210 -2.100 -0.754 0.210 -2.100 -0.754 4.8 -7.3 14.9 0.0
H15 -1.523 -2.481 -0.961 -1.523 -2.481 -0.961 -4.9 -9.5 12.9 0.0

Sum of the work: 17.8 kcal/mol. Energy above the relaxed shape: 29.0 kcal/mol

# C=CC/N=C\C=C\c1ccc(C(F)(F)F)cc1

atom x y z x0 y0 z0 Fx Fy Fz work
C1 3.728 -1.907 -0.826 3.728 -1.907 -0.826 38.5 -2.6 144.9 0.0
C2 3.413 -1.484 -1.948 3.385 -1.649 -2.086 -49.9 -124.3 -211.4 25.5
C3 3.172 -0.284 -2.677 3.172 -0.284 -2.677 -0.2 56.4 8.0 0.0
N4 3.552 0.804 -1.791 3.552 0.804 -1.791 -1.7 22.6 -4.6 0.0
C5 2.706 1.209 -0.925 2.706 1.209 -0.925 0.9 2.8 1.0 0.0
C6 1.367 0.693 -0.654 1.367 0.693 -0.654 -0.2 0.1 -1.0 0.0
C7 0.596 1.256 0.291 0.596 1.256 0.291 0.0 0.2 0.0 0.0
C8 -0.744 0.823 0.689 -0.744 0.823 0.689 -0.3 -0.4 0.2 0.0
C9 -1.501 1.651 1.525 -1.501 1.651 1.525 0.3 -0.2 -0.1 0.0
C10 -2.778 1.288 1.924 -2.778 1.288 1.924 -0.2 0.6 0.3 0.0
C11 -3.315 0.080 1.492 -3.315 0.080 1.492 -0.2 -0.3 -0.1 0.0
C12 -4.681 -0.318 1.961 -4.681 -0.318 1.961 -1.0 -0.4 0.3 0.0
F13 -4.665 -0.732 3.237 -4.665 -0.732 3.237 0.1 0.2 -0.5 0.0
F14 -5.195 -1.314 1.234 -5.195 -1.314 1.234 0.3 0.4 0.2 0.0
F15 -5.543 0.705 1.902 -5.543 0.705 1.902 0.5 -0.3 0.1 0.0
C16 -2.573 -0.763 0.670 -2.573 -0.763 0.670 0.1 -0.1 -0.4 0.0
C17 -1.298 -0.392 0.272 -1.298 -0.392 0.272 -0.2 0.6 0.5 0.0
H18 3.861 -2.924 -0.489 3.861 -2.924 -0.489 -2.5 1.2 -8.2 0.0
H19 3.896 -1.114 -0.112 3.896 -1.114 -0.112 5.0 -3.6 17.8 0.0
H20 3.239 -2.470 -2.780 3.239 -2.470 -2.780 9.2 59.8 47.5 0.0
H21 3.788 -0.200 -3.574 3.788 -0.200 -3.574 1.1 -6.2 3.0 0.0
H22 2.132 -0.199 -3.012 2.132 -0.199 -3.012 0.3 -4.6 1.7 0.0
H23 3.024 2.037 -0.290 3.024 2.037 -0.290 0.1 -1.6 1.0 0.0
H24 1.022 -0.169 -1.209 1.022 -0.169 -1.209 -0.5 0.0 0.1 0.0
H25 0.984 2.124 0.816 0.984 2.124 0.816 0.0 0.0 -0.1 0.0
H26 -1.082 2.590 1.859 -1.082 2.590 1.859 0.0 0.0 0.0 0.0
H27 -3.357 1.940 2.563 -3.357 1.940 2.563 0.2 -0.3 -0.3 0.0
H28 -2.992 -1.703 0.343 -2.992 -1.703 0.343 0.0 0.2 0.2 0.0
H29 -0.728 -1.061 -0.355 -0.728 -1.061 -0.355 0.3 -0.3 -0.2 0.0

Sum of the work: 25.5 kcal/mol. Energy above the relaxed shape: 28.7 kcal/mol